**Tautomers (calculated, isolated molecules, 298.15 K, ±0.02 eV)**

tautomer A: tautomer B, ΔH (A to B) (eV), ΔG (A to B) (eV), B at equilibrium (%)
- C#CC(N)C(=O)OCN(C)C: C#CC(N)=C(O)OCN(C)C, 0.760, 0.794, <1
- C#CC(N)C(=O)OCN(C)C: C#CC(=N)C(O)OCN(C)C, 0.727, 0.743, <1